## Electron affinities of radicals, calculated (isolated molecules, 298.15 K, from a machine-learned potential, ±0.02 eV)

| radical | anion | electron affinity (eV) |
| --- | --- | --- |
| N#Cc1ccc([CH]C(=O)C=CO)cc1 | N#Cc1ccc([CH-]C(=O)C=CO)cc1 | 2.947 |
| N#Cc1ccc(CC(=O)C=C[O])cc1 | N#Cc1ccc(CC(=O)C=C[O-])cc1 | 3.461 |
| [NH]C(=O)C(O)=CC(=O)CC1CC1 | [NH-]C(=O)C(O)=CC(=O)CC1CC1 | 3.773 |
| NC(=O)C([O])=CC(=O)CC1CC1 | NC(=O)C([O-])=CC(=O)CC1CC1 | 3.298 |
| NC(=O)C(O)=CC(=O)[CH]C1CC1 | NC(=O)C(O)=CC(=O)[CH-]C1CC1 | 2.380 |
| [NH]C(=O)C(O)=CC(=O)COc1ccccc1 | [NH-]C(=O)C(O)=CC(=O)COc1ccccc1 | 3.836 |
| NC(=O)C([O])=CC(=O)COc1ccccc1 | NC(=O)C([O-])=CC(=O)COc1ccccc1 | 3.535 |
| NC(=O)C(O)=CC(=O)[CH]Oc1ccccc1 | NC(=O)C(O)=CC(=O)[CH-]Oc1ccccc1 | 2.576 |
| NCC(=O)C=C([O])CC(=O)O | NCC(=O)C=C([O-])CC(=O)O | 3.641 |
| NCC(=O)C=C(O)[CH]C(=O)O | NCC(=O)C=C(O)[CH-]C(=O)O | 3.056 |